Conformers of C=C(C)/N=C/C=C\F, computed (isolated molecules, atoms numbered as in the SMILES, hydrogens last, ±0.1 kcal/mol)

| conformer | shape | ΔE (kcal/mol) |
| --- | --- | --- |
| 1 | C1-C2-N4-C5 53°; N4-C5-C6-C7 180° | 0.00 |
| 2 | C1-C2-N4-C5 54°; N4-C5-C6-C7 0° | 4.18 |